# Conformers (calculated, isolated molecules, atoms numbered as in the SMILES, hydrogens last, ±0.4 kJ/mol)

## CC(=O)CC(=O)SCF

| conformer | shape | ΔE (kJ/mol) |
| --- | --- | --- |
| 1 | C1-C2-C4-C5 76°; C2-C4-C5-O6 -68°; C4-C5-S7-C8 180°; C5-S7-C8-F9 -87° | 0.0 |
| 2 | C1-C2-C4-C5 -76°; C2-C4-C5-O6 74°; C4-C5-S7-C8 179°; C5-S7-C8-F9 174° | 11.6 |

## CC(=O)CC(=O)SCOc1ccccc1

| conformer | shape | ΔE (kJ/mol) |
| --- | --- | --- |
| 1 | C1-C2-C4-C5 178°; C2-C4-C5-O6 80°; C4-C5-S7-C8 174°; C5-S7-C8-O9 -127°; S7-C8-O9-C10 73° | 0.0 |
| 2 | C1-C2-C4-C5 76°; C2-C4-C5-O6 -72°; C4-C5-S7-C8 -179°; C5-S7-C8-O9 -161°; S7-C8-O9-C10 -77° | 5.7 |
| 3 | C1-C2-C4-C5 75°; C2-C4-C5-O6 -11°; C4-C5-S7-C8 -180°; C5-S7-C8-O9 171°; S7-C8-O9-C10 79° | 9.7 |
| 4 | C1-C2-C4-C5 75°; C2-C4-C5-O6 -7°; C4-C5-S7-C8 -180°; C5-S7-C8-O9 -179°; S7-C8-O9-C10 -178° | 14.0 |

## CC(=O)CC(=O)SCS(C)(=O)=O

| conformer | shape | ΔE (kJ/mol) |
| --- | --- | --- |
| 1 | C1-C2-C4-C5 -174°; C2-C4-C5-O6 84°; C4-C5-S7-C8 175°; C5-S7-C8-S9 -98°; S7-C8-S9-C10 64° | 0.0 |
| 2 | C1-C2-C4-C5 84°; C2-C4-C5-O6 -66°; C4-C5-S7-C8 -177°; C5-S7-C8-S9 100°; S7-C8-S9-C10 -61° | 4.3 |
| 3 | C1-C2-C4-C5 -40°; C2-C4-C5-O6 93°; C4-C5-S7-C8 171°; C5-S7-C8-S9 -95°; S7-C8-S9-C10 170° | 6.8 |
| 4 | C1-C2-C4-C5 -177°; C2-C4-C5-O6 86°; C4-C5-S7-C8 173°; C5-S7-C8-S9 100°; S7-C8-S9-C10 -64° | 7.6 |

## CC(=O)CC(=O)SC[S@@](C)=O

| conformer | shape | ΔE (kJ/mol) |
| --- | --- | --- |
| 1 | C1-C2-C4-C5 -177°; C2-C4-C5-O6 87°; C4-C5-S7-C8 174°; C5-S7-C8-S9 -102°; S7-C8-S9-C10 73° | 0.0 |
| 2 | C1-C2-C4-C5 54°; C2-C4-C5-O6 68°; C4-C5-S7-C8 172°; C5-S7-C8-S9 -92°; S7-C8-S9-C10 -67° | 1.1 |
| 3 | C1-C2-C4-C5 42°; C2-C4-C5-O6 -94°; C4-C5-S7-C8 -169°; C5-S7-C8-S9 95°; S7-C8-S9-C10 -168° | 1.9 |
| 4 | C1-C2-C4-C5 76°; C2-C4-C5-O6 -65°; C4-C5-S7-C8 -179°; C5-S7-C8-S9 -103°; S7-C8-S9-C10 74° | 4.6 |
| 5 | C1-C2-C4-C5 77°; C2-C4-C5-O6 -9°; C4-C5-S7-C8 178°; C5-S7-C8-S9 -82°; S7-C8-S9-C10 174° | 8.6 |